# Effects of one substituent, computed (isolated molecules, 298.15 K, from a machine-learned potential, ±0.5 kcal/mol)

## Bond dissociation enthalpy

substituent	molecule	product	bond dissociation enthalpy (kcal/mol)
trifluoromethyl	O=C(CC(F)(F)F)OO	[O]OC(=O)CC(F)(F)F + [H]	96.7
methylsulfinyl	CS(=O)CC(=O)OO	CS(=O)CC(=O)O[O] + [H]	98.9
hydroxy	O=C(CO)OO	[O]OC(=O)CO + [H]	96.4
oxiranyl	O=C(CC1CO1)OO	[O]OC(=O)CC1CO1 + [H]	96.7
fluoromethyl	O=C(CCF)OO	[O]OC(=O)CCF + [H]	97.0
ethyl	CCCC(=O)OO	CCCC(=O)O[O] + [H]	96.7
4-fluorophenyl	O=C(Cc1ccc(F)cc1)OO	[O]OC(=O)Cc1ccc(F)cc1 + [H]	97.0
phenyl	O=C(Cc1ccccc1)OO	[O]OC(=O)Cc1ccccc1 + [H]	97.0

## Proton affinity

substituent	molecule	product	proton affinity (kcal/mol)
dihydroxyboryl	CN(C)NC(B(O)O)C(=O)O	CN(C)[NH2+]C(B(O)O)C(=O)O	222.2
H	CN(C)NCC(=O)O	CN(C)[NH2+]CC(=O)O	218.9
methylthio	CSC(NN(C)C)C(=O)O	CSC([NH2+]N(C)C)C(=O)O	221.0
chloro	CN(C)NC(Cl)C(=O)O	CN(C)[NH2+]C(Cl)C(=O)O	209.8
tert-butyl	CN(C)NC(C(=O)O)C(C)(C)C	CN(C)[NH2+]C(C(=O)O)C(C)(C)C	225.8
difluoromethyl	CN(C)NC(C(=O)O)C(F)F	CN(C)[NH2+]C(C(=O)O)C(F)F	215.5

substituent	molecule	product	proton affinity (kcal/mol)
methylthio	CSc1csc(S)n1	CSc1csc(S)[nH+]1	218.1
mercapto	Sc1csc(S)n1	Sc1csc(S)[nH+]1	214.6
tert-butyl	CC(C)(C)c1csc(S)n1	CC(C)(C)c1csc(S)[nH+]1	221.6
carboxy	O=C(O)c1csc(S)n1	O=C(O)c1csc(S)[nH+]1	214.1
amino	Nc1csc(S)n1	Nc1csc(S)[nH+]1	217.6
methylsulfonyl	CS(=O)(=O)c1csc(S)n1	CS(=O)(=O)c1csc(S)[nH+]1	209.1
H	Sc1nccs1	Sc1[nH+]ccs1	215.9
trifluoromethyl	FC(F)(F)c1csc(S)n1	FC(F)(F)c1csc(S)[nH+]1	206.2